Conformers (computed, isolated molecules, atoms numbered as in the SMILES, hydrogens last, from a machine-learned potential, ±0.4 kJ/mol):

**C=C[C@H]([SiH3])N/C=C/OC(F)(F)F**

| conformer | shape | relative energy (kJ/mol) |
| --- | --- | --- |
| 1 | C1-C2-C3-Si4 -97°; C2-C3-N5-C6 -62°; C3-N5-C6-C7 -13°; C6-C7-O8-C9 -122°; C7-O8-C9-F10 62° | 0.0 |
| 2 | C1-C2-C3-Si4 -97°; C2-C3-N5-C6 -64°; C3-N5-C6-C7 -9°; C6-C7-O8-C9 115°; C7-O8-C9-F10 177° | 0.9 |
| 3 | C1-C2-C3-Si4 114°; C2-C3-N5-C6 -67°; C3-N5-C6-C7 152°; C6-C7-O8-C9 117°; C7-O8-C9-F10 -62° | 1.8 |
| 4 | C1-C2-C3-Si4 -111°; C2-C3-N5-C6 -63°; C3-N5-C6-C7 144°; C6-C7-O8-C9 -115°; C7-O8-C9-F10 -177° | 6.8 |
| 5 | C1-C2-C3-Si4 111°; C2-C3-N5-C6 -70°; C3-N5-C6-C7 -7°; C6-C7-O8-C9 -9°; C7-O8-C9-F10 -176° | 9.0 |

**C=C[C@H]([SiH3])N/C=C\OC(F)(F)F**

| conformer | shape | relative energy (kJ/mol) |
| --- | --- | --- |
| 1 | C1-C2-C3-Si4 113°; C2-C3-N5-C6 -70°; C3-N5-C6-C7 150°; C6-C7-O8-C9 131°; C7-O8-C9-F10 -62° | 0.0 |
| 2 | C1-C2-C3-Si4 -107°; C2-C3-N5-C6 -62°; C3-N5-C6-C7 -150°; C6-C7-O8-C9 -131°; C7-O8-C9-F10 -59° | 2.4 |
| 3 | C1-C2-C3-Si4 -108°; C2-C3-N5-C6 -61°; C3-N5-C6-C7 152°; C6-C7-O8-C9 136°; C7-O8-C9-F10 -61° | 5.2 |
| 4 | C1-C2-C3-Si4 104°; C2-C3-N5-C6 -174°; C3-N5-C6-C7 146°; C6-C7-O8-C9 163°; C7-O8-C9-F10 180° | 6.2 |
| 5 | C1-C2-C3-Si4 121°; C2-C3-N5-C6 -154°; C3-N5-C6-C7 -150°; C6-C7-O8-C9 -128°; C7-O8-C9-F10 -178° | 6.7 |

**C=C[C@H]([SiH3])N/C=C\Oc1ccccc1**

| conformer | shape | relative energy (kJ/mol) |
| --- | --- | --- |
| 1 | C1-C2-C3-Si4 110°; C2-C3-N5-C6 -69°; C3-N5-C6-C7 142°; C6-C7-O8-C9 -135°; C7-O8-C9-C10 21° | 0.0 |
| 2 | C1-C2-C3-Si4 113°; C2-C3-N5-C6 -70°; C3-N5-C6-C7 143°; C6-C7-O8-C9 139°; C7-O8-C9-C10 -22° | 1.6 |
| 3 | C1-C2-C3-Si4 -107°; C2-C3-N5-C6 -66°; C3-N5-C6-C7 -145°; C6-C7-O8-C9 72°; C7-O8-C9-C10 -175° | 8.4 |
| 4 | C1-C2-C3-Si4 -107°; C2-C3-N5-C6 -66°; C3-N5-C6-C7 -145°; C6-C7-O8-C9 70°; C7-O8-C9-C10 -173° | 8.4 |
| 5 | C1-C2-C3-Si4 -109°; C2-C3-N5-C6 -61°; C3-N5-C6-C7 143°; C6-C7-O8-C9 -89°; C7-O8-C9-C10 179° | 8.7 |

**C=C[C@H]([SiH3])N/C=C/[SiH3]**

| conformer | shape | relative energy (kJ/mol) |
| --- | --- | --- |
| 1 | C1-C2-C3-Si4 112°; C2-C3-N5-C6 -73°; C3-N5-C6-C7 -7° | 0.0 |
| 2 | C1-C2-C3-Si4 116°; C2-C3-N5-C6 -71°; C3-N5-C6-C7 158° | 3.0 |
| 3 | C1-C2-C3-Si4 -98°; C2-C3-N5-C6 -67°; C3-N5-C6-C7 -10° | 3.7 |
| 4 | C1-C2-C3-Si4 -108°; C2-C3-N5-C6 -65°; C3-N5-C6-C7 155° | 8.3 |

**C=C[C@H]([SiH3])N/C=C\[Si](C)(C)C**

| conformer | shape | relative energy (kJ/mol) |
| --- | --- | --- |
| 1 | C1-C2-C3-Si4 116°; C2-C3-N5-C6 -72°; C3-N5-C6-C7 158°; C6-C7-Si8-C9 -177° | 0.0 |
| 2 | C1-C2-C3-Si4 -106°; C2-C3-N5-C6 -63°; C3-N5-C6-C7 -154°; C6-C7-Si8-C9 -96° | 4.2 |
| 3 | C1-C2-C3-Si4 -107°; C2-C3-N5-C6 -64°; C3-N5-C6-C7 153°; C6-C7-Si8-C9 63° | 6.4 |
| 4 | C1-C2-C3-Si4 -108°; C2-C3-N5-C6 -63°; C3-N5-C6-C7 154°; C6-C7-Si8-C9 -3° | 6.5 |

**C=C[C@H]([SiH3])N/C=C/c1ccc(C#N)cc1**

| conformer | shape | relative energy (kJ/mol) |
| --- | --- | --- |
| 1 | C1-C2-C3-Si4 113°; C2-C3-N5-C6 -73°; C3-N5-C6-C7 -5°; C6-C7-C8-C9 20° | 0.0 |
| 2 | C1-C2-C3-Si4 -93°; C2-C3-N5-C6 -74°; C3-N5-C6-C7 12°; C6-C7-C8-C9 -170° | 2.4 |
| 3 | C1-C2-C3-Si4 -98°; C2-C3-N5-C6 -67°; C3-N5-C6-C7 -9°; C6-C7-C8-C9 -164° | 3.3 |
| 4 | C1-C2-C3-Si4 115°; C2-C3-N5-C6 -69°; C3-N5-C6-C7 154°; C6-C7-C8-C9 -19° | 4.0 |